**Enthalpies of isomers (calculated, gas phase, 298.15 K)**

C8H9NO3 (±0.9 kJ/mol)

{"isomer": "C=C(CO/C=C/CC#N)C(=O)O", "enthalpy_above_the_lowest_of_these_kj_per_mol": 0.0}
{"isomer": "C=C(CO/C=C\\CC#N)C(=O)O", "enthalpy_above_the_lowest_of_these_kj_per_mol": 0.5}

C5H8FN3O (±1.9 kJ/mol)

{"isomer": "N#CCCNC(=O)[C@@H](N)F", "enthalpy_above_the_lowest_of_these_kj_per_mol": 0.0}
{"isomer": "N#C[C@@](N)(CF)CC(N)=O", "enthalpy_above_the_lowest_of_these_kj_per_mol": 4.2}
{"isomer": "N#C[C@@](N)(CCF)C(N)=O", "enthalpy_above_the_lowest_of_these_kj_per_mol": 7.5}
{"isomer": "N#C[C@@H](N)C(=O)NCCF", "enthalpy_above_the_lowest_of_these_kj_per_mol": 38.4}
{"isomer": "Nc1c(F)cnn1CCO", "enthalpy_above_the_lowest_of_these_kj_per_mol": 127.7}
{"isomer": "CCOc1cnn(CF)n1", "enthalpy_above_the_lowest_of_these_kj_per_mol": 159.5}

C7H16N2S2 (±0.9 kJ/mol)

{"isomer": "CS[C@@H]1N[C@@H](CN)[C@H](C)CS1", "enthalpy_above_the_lowest_of_these_kj_per_mol": 0.0}
{"isomer": "CS[C@@H]1N[C@H](CN)[C@@H](C)CS1", "enthalpy_above_the_lowest_of_these_kj_per_mol": 2.3}
{"isomer": "CS[C@@H]1N[C@H](CN)[C@H](C)CS1", "enthalpy_above_the_lowest_of_these_kj_per_mol": 4.2}
{"isomer": "CS[C@@H]1N[C@@H](CN)[C@@H](C)CS1", "enthalpy_above_the_lowest_of_these_kj_per_mol": 17.0}

C15H25N3 (±3 kJ/mol)

{"isomer": "Cc1n[nH]c(CCC[C@@H]2CCC[C@H]3[C@@H](C)[C@H]3C2)n1", "enthalpy_above_the_lowest_of_these_kj_per_mol": 0.0}
{"isomer": "C(=N\\[C@@H]1CCC[C@@H]2CC[C@@H]21)/N1CN[C@@H]2CCC[C@@H]21", "enthalpy_above_the_lowest_of_these_kj_per_mol": 48.2}